Conformers (calculated, gas phase, atoms numbered as in the SMILES, hydrogens last, ±0.1 kcal/mol)

**CC(=O)C[C@@H](C=O)/C=C/c1ccc(F)cc1**

conformer	shape	ΔE (kcal/mol)
1	C1-C2-C4-C5 -159°; C2-C4-C5-C6 65°; C4-C5-C6-O7 11°; C4-C5-C8-C9 128°; C8-C9-C10-C11 -3°	0.00
2	C1-C2-C4-C5 -156°; C2-C4-C5-C6 64°; C4-C5-C6-O7 10°; C4-C5-C8-C9 129°; C8-C9-C10-C11 5°	0.02
3	C1-C2-C4-C5 162°; C2-C4-C5-C6 160°; C4-C5-C6-O7 0°; C4-C5-C8-C9 112°; C8-C9-C10-C11 163°	0.71
4	C1-C2-C4-C5 167°; C2-C4-C5-C6 -60°; C4-C5-C6-O7 -17°; C4-C5-C8-C9 121°; C8-C9-C10-C11 0°	0.86

**O=C(CN(O)c1ccc([C@@H](O)c2ccnnn2)o1)[C@@H]1CCO1**

conformer	shape	ΔE (kcal/mol)
1	O1-C2-C3-N4 -24°; C2-C3-N4-O5 69°; C3-N4-O5-H25 -64°; C3-N4-C6-C7 150°; C8-C9-C10-O11 -108°; hydrogen bond O5-H···O1 2.07 Å; hydrogen bond O11-H···N17 2.14 Å	0.00
2	O1-C2-C3-N4 -12°; C2-C3-N4-O5 63°; C3-N4-O5-H25 -66°; C3-N4-C6-C7 143°; C8-C9-C10-O11 -26°; hydrogen bond O5-H···O1 2.05 Å; hydrogen bond O11-H···N17 1.97 Å	0.59
3	O1-C2-C3-N4 146°; C2-C3-N4-O5 169°; C3-N4-O5-H25 70°; C3-N4-C6-C7 -134°; C8-C9-C10-O11 -2°; hydrogen bond O11-H···N17 2.02 Å	1.12
4	O1-C2-C3-N4 10°; C2-C3-N4-O5 -152°; C3-N4-O5-H25 119°; C3-N4-C6-C7 136°; C8-C9-C10-O11 107°	1.93
5	O1-C2-C3-N4 -19°; C2-C3-N4-O5 162°; C3-N4-O5-H25 74°; C3-N4-C6-C7 -166°; C8-C9-C10-O11 103°; hydrogen bond O11-H···N17 1.98 Å	2.04

**O=C(CN(O)c1ccc([C@@H](O)c2ccnnn2)o1)[C@H]1CCO1**

conformer	shape	ΔE (kcal/mol)
1	O1-C2-C3-N4 -14°; C2-C3-N4-O5 64°; C3-N4-O5-H25 -65°; C3-N4-C6-C7 154°; C8-C9-C10-O11 118°; hydrogen bond O5-H···O1 2.05 Å; hydrogen bond O11-H···N17 2.02 Å	0.00
2	O1-C2-C3-N4 -11°; C2-C3-N4-O5 70°; C3-N4-O5-H25 -85°; C3-N4-C6-C7 -131°; C8-C9-C10-O11 114°; hydrogen bond O5-H···O1 2.17 Å; hydrogen bond O11-H···N17 1.98 Å	2.30
3	O1-C2-C3-N4 169°; C2-C3-N4-O5 -77°; C3-N4-O5-H25 92°; C3-N4-C6-C7 132°; C8-C9-C10-O11 -4°; hydrogen bond O5-H···O22 1.83 Å; hydrogen bond O11-H···N17 2.01 Å	2.79
4	O1-C2-C3-N4 3°; C2-C3-N4-O5 -66°; C3-N4-O5-H25 88°; C3-N4-C6-C7 133°; C8-C9-C10-O11 113°; hydrogen bond O5-H···O1 2.20 Å	2.86
5	O1-C2-C3-N4 4°; C2-C3-N4-O5 -68°; C3-N4-O5-H25 90°; C3-N4-C6-C7 134°; C8-C9-C10-O11 -114°; hydrogen bond O5-H···O1 2.23 Å	4.20

**C=C[C@@H](C#CC)N/C=C\N(C)C**

conformer	shape	ΔE (kcal/mol)
1	C1-C2-C3-C4 -1°; C2-C3-N7-C8 169°; C3-N7-C8-C9 149°; C8-C9-N10-C11 84°	0.00
2	C1-C2-C3-C4 120°; C2-C3-N7-C8 71°; C3-N7-C8-C9 150°; C8-C9-N10-C11 81°	0.88
3	C1-C2-C3-C4 123°; C2-C3-N7-C8 60°; C3-N7-C8-C9 -150°; C8-C9-N10-C11 151°	1.22
4	C1-C2-C3-C4 1°; C2-C3-N7-C8 68°; C3-N7-C8-C9 50°; C8-C9-N10-C11 61°	2.45
5	C1-C2-C3-C4 -136°; C2-C3-N7-C8 166°; C3-N7-C8-C9 -52°; C8-C9-N10-C11 -60°	2.51